**Conformers, computed (gas phase, atoms numbered as in the SMILES, hydrogens last, ±0.1 kcal/mol)**

CC(=O)NC[Si](C)(C)[C@H](NO)[C@H](C)OB(O)c1nnc(C(N)=O)s1

{"conformer": "1", "shape": "C1-C2-N4-C5 178°; C2-N4-C5-Si6 92°; N4-C5-Si6-C7 -50°; C5-Si6-C9-N10 -39°; Si6-C9-N10-O11 -37°", "relative_energy_kcal_per_mol": 0.00}
{"conformer": "2", "shape": "C1-C2-N4-C5 176°; C2-N4-C5-Si6 57°; N4-C5-Si6-C7 19°; C5-Si6-C9-N10 41°; Si6-C9-N10-O11 162°; hydrogen bond O16-H···N18 2.22 Å", "relative_energy_kcal_per_mol": 6.72}
{"conformer": "3", "shape": "C1-C2-N4-C5 -177°; C2-N4-C5-Si6 88°; N4-C5-Si6-C7 79°; C5-Si6-C9-N10 180°; Si6-C9-N10-O11 -40°; hydrogen bond O16-H···O3 1.75 Å", "relative_energy_kcal_per_mol": 8.49}

CC(=O)NC[Si](C)(C)[C@H](NO)[C@@H](C)OB(O)c1nnc(C(N)=O)s1

{"conformer": "1", "shape": "C1-C2-N4-C5 -179°; C2-N4-C5-Si6 -151°; N4-C5-Si6-C7 47°; C5-Si6-C9-N10 169°; Si6-C9-N10-O11 154°; hydrogen bond N4-H···O14 2.15 Å", "relative_energy_kcal_per_mol": 0.00}
{"conformer": "2", "shape": "C1-C2-N4-C5 179°; C2-N4-C5-Si6 -137°; N4-C5-Si6-C7 72°; C5-Si6-C9-N10 56°; Si6-C9-N10-O11 152°", "relative_energy_kcal_per_mol": 3.86}
{"conformer": "3", "shape": "C1-C2-N4-C5 180°; C2-N4-C5-Si6 -84°; N4-C5-Si6-C7 33°; C5-Si6-C9-N10 31°; Si6-C9-N10-O11 62°", "relative_energy_kcal_per_mol": 4.84}
{"conformer": "4", "shape": "C1-C2-N4-C5 177°; C2-N4-C5-Si6 60°; N4-C5-Si6-C7 16°; C5-Si6-C9-N10 -61°; Si6-C9-N10-O11 162°", "relative_energy_kcal_per_mol": 5.41}
{"conformer": "5", "shape": "C1-C2-N4-C5 179°; C2-N4-C5-Si6 -150°; N4-C5-Si6-C7 169°; C5-Si6-C9-N10 39°; Si6-C9-N10-O11 161°", "relative_energy_kcal_per_mol": 10.98}